Geometry and vibrations (calculated, gas phase, Å, at the energy minimum):

CC[C@@]1(C(C)(C)C)NC[C@@H](NN)CC[C@H]1N(C)C, C14H32N4:

Vibrational wavenumbers, cm⁻¹: 38, 47, 97, 108, 121, 152, 158, 179, 189, 211, 227, 229, 233, 246, 257, 270, 290, 298, 307, 319, 322, 331, 339, 350, 362, 382, 400, 404, 429, 456, 465, 476, 515, 540, 562, 566, 594, 672, 694, 795, 802, 828, 841, 869, 883, 916, 942, 949, 953, 964, 966, 981, 1002, 1017, 1044, 1049, 1057, 1067, 1075, 1098, 1109, 1120, 1124, 1138, 1148, 1162, 1179, 1192, 1196, 1208, 1232, 1247, 1252, 1258, 1279, 1297, 1299, 1309, 1325, 1352, 1359, 1377, 1381, 1385, 1392, 1394, 1400, 1410, 1412, 1418, 1428, 1443, 1472, 1481, 1485, 1487, 1491, 1494, 1495, 1496, 1502, 1507, 1509, 1511, 1512, 1515, 1521, 1523, 1528, 1533, 1543, 1669, 2929, 2932, 2958, 3015, 3023, 3029, 3037, 3041, 3044, 3050, 3059, 3060, 3065, 3066, 3070, 3087, 3089, 3096, 3107, 3112, 3113, 3118, 3125, 3129, 3135, 3137, 3168, 3172, 3443, 3460, 3551, 3582
Zero-point energy: 1223 kJ/mol
Entropy at 298.15 K (vibrations below 60 cm^-1 counted as 60): 593.5 J/(mol K)
Rotational constants (GHz): 0.547, 0.324, 0.265

50
C14H32N4
C -0.702 -2.585 1.367
C -0.140 -1.755 0.215
C -0.627 -0.301 0.069
C -2.166 -0.236 -0.328
C -2.540 1.107 -0.970
C -2.561 -1.336 -1.322
C -3.081 -0.377 0.900
N -0.520 0.370 1.371
C 0.706 0.331 2.150
C 1.707 1.469 1.917
N 3.037 1.017 2.325
N 3.053 0.721 3.725
C 1.784 1.899 0.459
C 1.698 0.751 -0.547
C 0.262 0.434 -0.999
N 0.219 -0.177 -2.346
C 1.253 -1.164 -2.630
C 0.268 0.833 -3.389
H -0.092 -3.478 1.502
H -1.721 -2.915 1.175
H -0.701 -2.027 2.301
H 0.946 -1.739 0.315
H -0.340 -2.268 -0.723
H -3.627 1.173 -1.036
H -2.144 1.202 -1.980
H -2.201 1.962 -0.380
H -1.906 -1.335 -2.190
H -2.539 -2.323 -0.861
H -3.585 -1.158 -1.656
H -3.060 0.511 1.528
H -2.822 -1.223 1.527
H -4.106 -0.513 0.547
H -0.923 1.295 1.346
H 0.446 0.314 3.208
H 1.225 -0.604 1.955
H 1.395 2.337 2.519
H 3.702 1.755 2.116
H 3.817 0.084 3.897
H 3.214 1.560 4.274
H 0.988 2.617 0.251
H 2.722 2.445 0.317
H 2.246 1.049 -1.443
H 2.218 -0.124 -0.155
H -0.204 1.411 -1.126
H 2.245 -0.714 -2.778
H 0.990 -1.686 -3.551
H 1.332 -1.898 -1.837
H -0.543 1.548 -3.269
H 1.219 1.390 -3.403
H 0.156 0.350 -4.360

CC[C@@]1(C(C)=O)S[C@@H]2C[C@@H](S[C@H](N)S(C)(=O)=O)C[C@@H]21, C12H21NO3S3:

Vibrational wavenumbers, cm⁻¹: 24, 36, 44, 61, 80, 86, 102, 136, 137, 158, 179, 181, 194, 198, 220, 230, 246, 265, 276, 283, 310, 334, 340, 358, 377, 394, 419, 440, 458, 491, 508, 532, 556, 613, 654, 664, 675, 736, 765, 780, 791, 834, 857, 888, 897, 915, 926, 942, 951, 976, 979, 995, 1010, 1028, 1050, 1057, 1080, 1098, 1106, 1140, 1145, 1163, 1169, 1177, 1190, 1218, 1243, 1249, 1259, 1279, 1294, 1308, 1323, 1339, 1344, 1345, 1354, 1361, 1365, 1379, 1393, 1424, 1456, 1464, 1469, 1479, 1481, 1486, 1501, 1504, 1508, 1648, 1758, 3026, 3028, 3042, 3047, 3049, 3064, 3070, 3077, 3081, 3096, 3107, 3109, 3117, 3118, 3137, 3155, 3159, 3168, 3188, 3497, 3590
Zero-point energy: 862 kJ/mol
Entropy at 298.15 K (vibrations below 60 cm^-1 counted as 60): 631.2 J/(mol K)
Rotational constants (GHz): 0.493, 0.215, 0.184

40
C12H21NO3S3
C 3.256 -1.600 -2.507
C 1.767 -1.902 -2.622
C 0.882 -1.176 -1.596
C 1.064 0.321 -1.767
C 0.088 1.059 -2.639
O 2.011 0.869 -1.245
S -0.855 -1.798 -1.724
C -0.255 -2.627 -0.198
C -1.063 -2.278 1.042
C -0.670 -0.825 1.295
S -1.123 -0.260 2.955
C -1.870 1.362 2.633
N -3.087 1.429 1.868
S -0.700 2.492 1.835
C -1.453 4.072 2.064
O 0.537 2.468 2.551
O -0.728 2.185 0.429
C 0.837 -0.812 1.024
C 1.038 -1.759 -0.168
H 3.623 -1.786 -1.498
H 3.479 -0.563 -2.746
H 3.814 -2.239 -3.190
H 1.407 -1.656 -3.625
H 1.589 -2.971 -2.489
H -0.808 1.264 -2.053
H -0.207 0.460 -3.501
H 0.528 2.000 -2.956
H -0.115 -3.693 -0.354
H -0.739 -2.904 1.878
H -2.136 -2.412 0.909
H -1.182 -0.188 0.576
H -2.032 1.768 3.633
H -3.785 0.823 2.280
H -2.920 1.122 0.918
H -0.825 4.772 1.518
H -2.457 4.044 1.654
H -1.454 4.311 3.123
H 1.345 -1.232 1.895
H 1.233 0.186 0.864
H 1.963 -2.326 -0.066

CC[C@@]1(C(C)=O)S[C@@H]2C[C@@H](S[C@H](N)S(C)(=O)=O)C[C@H]21, C12H21NO3S3:

Vibrational wavenumbers, cm⁻¹: 23, 26, 36, 67, 74, 90, 107, 114, 121, 134, 150, 164, 175, 189, 209, 222, 245, 262, 265, 303, 318, 332, 344, 351, 363, 381, 419, 444, 475, 491, 503, 531, 567, 571, 603, 673, 688, 731, 748, 771, 799, 803, 829, 901, 902, 907, 928, 952, 965, 974, 978, 992, 1022, 1038, 1055, 1092, 1102, 1110, 1116, 1128, 1145, 1174, 1182, 1188, 1210, 1221, 1228, 1252, 1260, 1270, 1292, 1301, 1318, 1333, 1346, 1358, 1367, 1376, 1380, 1396, 1421, 1432, 1456, 1467, 1469, 1483, 1493, 1495, 1500, 1507, 1511, 1651, 1764, 3030, 3041, 3042, 3044, 3049, 3057, 3065, 3069, 3079, 3086, 3090, 3113, 3115, 3120, 3125, 3158, 3162, 3168, 3190, 3496, 3590
Zero-point energy: 861 kJ/mol
Entropy at 298.15 K (vibrations below 60 cm^-1 counted as 60): 641.0 J/(mol K)
Rotational constants (GHz): 0.736, 0.125, 0.118

40
C12H21NO3S3
C -1.666 -3.401 -1.724
C -2.400 -2.594 -0.656
C -2.467 -1.114 -1.007
C -3.145 -0.870 -2.339
C -4.571 -1.340 -2.473
O -2.554 -0.334 -3.251
S -3.267 -0.083 0.355
C -1.454 0.017 0.666
C -0.473 1.126 0.958
C 0.787 0.559 0.195
S 2.078 -0.099 1.291
C 3.357 1.191 1.293
N 4.608 0.725 1.824
S 2.850 2.595 2.307
C 4.139 3.771 2.042
O 2.893 2.175 3.677
O 1.639 3.122 1.748
C 0.304 -0.591 -0.763
C -1.183 -0.295 -0.783
H -1.592 -4.447 -1.430
H -0.657 -3.021 -1.880
H -2.182 -3.358 -2.683
H -3.412 -2.977 -0.520
H -1.900 -2.702 0.308
H -5.153 -1.080 -1.590
H -4.582 -2.427 -2.567
H -5.015 -0.902 -3.362
H -1.211 -0.848 1.289
H -0.782 2.065 0.503
H -0.255 1.301 2.006
H 1.249 1.358 -0.382
H 3.482 1.571 0.278
H 4.955 -0.050 1.276
H 4.479 0.412 2.780
H 5.084 3.336 2.349
H 4.150 4.055 0.993
H 3.880 4.627 2.661
H 0.807 -0.538 -1.726
H 0.514 -1.564 -0.315
H -1.334 0.628 -1.349

CC[C@@]1(C(C)C)C[C@@H](F)C[C@H]1C, C11H21F:

Vibrational wavenumbers, cm⁻¹: 63, 96, 131, 134, 201, 212, 227, 239, 258, 270, 289, 292, 342, 347, 386, 429, 440, 477, 496, 534, 537, 580, 686, 799, 845, 898, 913, 921, 930, 944, 962, 972, 994, 999, 1060, 1064, 1079, 1084, 1114, 1139, 1153, 1176, 1194, 1198, 1212, 1248, 1266, 1286, 1305, 1322, 1353, 1361, 1368, 1372, 1382, 1388, 1403, 1407, 1417, 1420, 1424, 1488, 1493, 1495, 1507, 1509, 1510, 1512, 1514, 1516, 1521, 1527, 3028, 3029, 3031, 3033, 3036, 3039, 3041, 3045, 3048, 3063, 3081, 3100, 3104, 3107, 3108, 3111, 3113, 3116, 3118, 3119, 3121
Zero-point energy: 797 kJ/mol
Entropy at 298.15 K (vibrations below 60 cm^-1 counted as 60): 464.1 J/(mol K)
Rotational constants (GHz): 1.099, 0.680, 0.679

33
C11H21F
C 2.139 -1.725 0.589
C 0.708 -1.288 0.880
C 0.156 -0.211 -0.069
C 1.054 1.051 -0.048
C 1.137 1.700 1.331
C 0.661 2.113 -1.075
C 0.088 -0.805 -1.504
C -1.305 -0.495 -2.017
F -1.689 -1.386 -3.013
C -2.167 -0.607 -0.782
C -1.340 0.129 0.274
C -1.820 -0.166 1.688
H 2.268 -2.018 -0.453
H 2.407 -2.581 1.208
H 2.855 -0.933 0.804
H 0.053 -2.160 0.810
H 0.646 -0.949 1.915
H 2.058 0.716 -0.321
H 0.160 2.069 1.648
H 1.503 1.012 2.092
H 1.814 2.554 1.304
H -0.306 2.563 -0.848
H 0.621 1.717 -2.089
H 1.398 2.917 -1.067
H 0.168 -1.893 -1.463
H 0.878 -0.445 -2.160
H -1.371 0.504 -2.453
H -2.260 -1.665 -0.523
H -3.168 -0.196 -0.908
H -1.478 1.200 0.104
H -1.780 -1.232 1.910
H -1.232 0.357 2.441
H -2.857 0.153 1.797